Computed geometry (gas phase, Å, at the energy minimum):

**CO/C(C[N+](=O)[O-])=N/CC(C)=O, C6H10N2O4**

22
CO/C(C[N+](=O)[O-])=N/CC(C)=O
H 0.505 3.793 -1.058
C -0.527 -0.876 0.169
H 1.623 -0.732 -0.021
N 1.125 -2.539 0.871
C 0.172 1.338 0.459
O -1.443 -1.852 0.112
H -3.371 -2.368 0.324
H 0.852 -1.911 -1.110
C 0.828 -1.460 -0.125
C 1.313 3.059 -1.061
H -3.123 -0.717 -0.320
O 0.692 0.887 -1.829
C -2.786 -1.459 0.400
H -0.246 2.239 0.905
H 1.039 1.067 1.077
H -2.848 -1.038 1.400
O 1.058 -2.219 2.048
N -0.843 0.319 0.435
H 1.867 3.135 -1.991
H 1.958 3.287 -0.213
O 1.434 -3.638 0.448
C 0.720 1.685 -0.921

Rotational constants (GHz): 1.323, 0.599, 0.489

**CO/C(C[N+](=O)[O-])=N/CNC(C)=O, C6H11N3O4**

24
CO/C(C[N+](=O)[O-])=N/CNC(C)=O
C 0.234 -0.939 -0.926
O -2.337 -1.150 -1.976
C 0.587 2.755 2.399
H 1.616 2.939 2.098
O -0.130 2.247 0.179
H 1.028 -3.337 -0.199
O 1.195 -1.706 -1.467
C 1.788 -2.664 -0.590
N -0.085 -1.046 0.294
N -1.488 -0.619 -2.675
O -1.533 -0.514 -3.888
H -1.836 -0.876 1.364
C -1.147 -0.221 0.838
H -0.649 0.925 -1.532
C -0.311 -0.008 -1.977
H 0.433 0.181 -2.741
N -0.618 0.733 1.783
H 0.075 3.713 2.435
H -1.710 0.331 0.089
H -0.400 0.420 2.711
H 0.574 2.303 3.388
H 2.277 -2.164 0.242
C -0.071 1.899 1.348
H 2.507 -3.202 -1.197

Rotational constants (GHz): 1.080, 0.503, 0.414